# Enthalpies of homolysis, computed (gas phase, 298.15 K, ±2 kJ/mol)

## C#CCc1ccc(C#C)s1

{"bond": "C-C", "radicals_formed": "[C]#C + C#Cc1ccc([CH2])s1", "enthalpy_of_homolysis_kj_per_mol": 447.3}
{"bond": "C-C", "radicals_formed": "C#C[CH2] + C#Cc1cc[c]s1", "enthalpy_of_homolysis_kj_per_mol": 396.9}
{"bond": "C-C", "radicals_formed": "C#CCc1cc[c]s1 + [C]#C", "enthalpy_of_homolysis_kj_per_mol": 603.9}
{"bond": "C-H", "radicals_formed": "[C]#CCc1ccc(C#C)s1 + [H]", "enthalpy_of_homolysis_kj_per_mol": 558.8}
{"bond": "C-H", "radicals_formed": "C#C[CH]c1ccc(C#C)s1 + [H]", "enthalpy_of_homolysis_kj_per_mol": 317.0}
{"bond": "C-H", "radicals_formed": "C#CCc1[c]cc(C#C)s1 + [H]", "enthalpy_of_homolysis_kj_per_mol": 484.0}
{"bond": "C-H", "radicals_formed": "C#CCc1c[c]c(C#C)s1 + [H]", "enthalpy_of_homolysis_kj_per_mol": 486.9}
{"bond": "C-H", "radicals_formed": "[C]#Cc1ccc(CC#C)s1 + [H]", "enthalpy_of_homolysis_kj_per_mol": 524.8}

## C#Cc1ccc(-c2ccccc2)s1

{"bond": "C-C", "radicals_formed": "[C]#C + [c]1ccc(-c2ccccc2)s1", "enthalpy_of_homolysis_kj_per_mol": 604.5}
{"bond": "C-C", "radicals_formed": "C#Cc1cc[c]s1 + [c]1ccccc1", "enthalpy_of_homolysis_kj_per_mol": 516.1}
{"bond": "C-H", "radicals_formed": "[C]#Cc1ccc(-c2ccccc2)s1 + [H]", "enthalpy_of_homolysis_kj_per_mol": 520.1}
{"bond": "C-H", "radicals_formed": "C#Cc1[c]cc(-c2ccccc2)s1 + [H]", "enthalpy_of_homolysis_kj_per_mol": 487.0}
{"bond": "C-H", "radicals_formed": "C#Cc1c[c]c(-c2ccccc2)s1 + [H]", "enthalpy_of_homolysis_kj_per_mol": 482.3}
{"bond": "C-H", "radicals_formed": "C#Cc1ccc(-c2[c]cccc2)s1 + [H]", "enthalpy_of_homolysis_kj_per_mol": 471.2}
{"bond": "C-H", "radicals_formed": "C#Cc1ccc(-c2c[c]ccc2)s1 + [H]", "enthalpy_of_homolysis_kj_per_mol": 471.5}
{"bond": "C-H", "radicals_formed": "C#Cc1ccc(-c2cc[c]cc2)s1 + [H]", "enthalpy_of_homolysis_kj_per_mol": 473.2}

## C#Cc1ccc(-c2cccs2)s1

{"bond": "C-C", "radicals_formed": "[C]#C + [c]1ccc(-c2cccs2)s1", "enthalpy_of_homolysis_kj_per_mol": 604.3}
{"bond": "C-C", "radicals_formed": "C#Cc1cc[c]s1 + [c]1cccs1", "enthalpy_of_homolysis_kj_per_mol": 537.2}
{"bond": "C-H", "radicals_formed": "[C]#Cc1ccc(-c2cccs2)s1 + [H]", "enthalpy_of_homolysis_kj_per_mol": 516.5}
{"bond": "C-H", "radicals_formed": "C#Cc1[c]cc(-c2cccs2)s1 + [H]", "enthalpy_of_homolysis_kj_per_mol": 488.0}
{"bond": "C-H", "radicals_formed": "C#Cc1c[c]c(-c2cccs2)s1 + [H]", "enthalpy_of_homolysis_kj_per_mol": 484.6}
{"bond": "C-H", "radicals_formed": "C#Cc1ccc(-c2[c]ccs2)s1 + [H]", "enthalpy_of_homolysis_kj_per_mol": 483.7}
{"bond": "C-H", "radicals_formed": "C#Cc1ccc(-c2c[c]cs2)s1 + [H]", "enthalpy_of_homolysis_kj_per_mol": 484.1}
{"bond": "C-H", "radicals_formed": "C#Cc1ccc(-c2cc[c]s2)s1 + [H]", "enthalpy_of_homolysis_kj_per_mol": 492.9}